## Enthalpies of isomers, computed (gas phase, 298.15 K)

### C11H11ClN5PS (±0.3 kcal/mol)

isomer	relative enthalpy (kcal/mol)
C[C@@H]1Cc2snc(C#Cc3nnnn3[P@](C)CCl)c21	0.0
C[C@@H]1Cc2snc(C#Cc3nnnn3[P@@](C)CCl)c21	0.0

### C8H10FN5OS (±0.3 kcal/mol)

isomer	relative enthalpy (kcal/mol)
C[C@H](CC#N)C(=O)N(c1nnsn1)[C@@H](C)F	0.0
C[C@@H](CC#N)C(=O)N(c1nnsn1)[C@@H](C)F	0.6

### C7H13NOS (±0.2 kcal/mol)

isomer	relative enthalpy (kcal/mol)
C[S@@](=O)[C@@H]1C[N@@]1C1CCC1	0.0
C[S@@](=O)[C@H]1C[N@]1C1CCC1	0.1
C[S@@](=O)[C@@H]1C[N@]1C1CCC1	2.1
C[S@@](=O)[C@H]1C[N@@]1C1CCC1	2.2

### C4H6F3NO (±0.4 kcal/mol)

isomer	relative enthalpy (kcal/mol)
CN(C=O)CC(F)(F)F	0.0
N/C=C(\O)CC(F)(F)F	9.2
O=CCNCC(F)(F)F	15.1
FC(F)(F)N1CCOC1	15.9
NCO/C=C/C(F)(F)F	20.3
C/N=C(/CO)C(F)(F)F	22.3
CC[C@@H](N=O)C(F)(F)F	53.1
O=N[C@@H](CF)CC(F)F	65.8

### C9H14OSi (±0.2 kcal/mol)

isomer	relative enthalpy (kcal/mol)
C[Si](C)(C)/C=C/c1ccco1	0.0
C[Si](C)(C)/C=C\c1ccco1	1.8

### C18H27FN4O (±1 kcal/mol)

isomer	relative enthalpy (kcal/mol)
CC(C)[C@@H]1CNC[C@@H]2[C@H]1C[C@](F)(NN)[C@@H]2C(=O)Nc1ccccc1	0.0
CC(=O)[C@@H](/C(=N/[C@@H]1CC[C@@H](F)CCN1)C1CCCC1)c1cc[nH]n1	17.9